**Conformers (computed, gas phase, atoms numbered as in the SMILES, hydrogens last, ±0.1 kcal/mol)**

OCCc1cccnc1OC(F)(F)F:

conformer	shape	energy above the lowest (kcal/mol)
1	H15-O1-C2-C3 70°; O1-C2-C3-C4 -63°; C2-C3-C4-C5 97°; N8-C9-O10-C11 2°; C9-O10-C11-F12 -62°	0.00
2	H15-O1-C2-C3 -172°; O1-C2-C3-C4 65°; C2-C3-C4-C5 -94°; N8-C9-O10-C11 -2°; C9-O10-C11-F12 -179°	0.28
3	H15-O1-C2-C3 -175°; O1-C2-C3-C4 -179°; C2-C3-C4-C5 102°; N8-C9-O10-C11 -6°; C9-O10-C11-F12 65°	0.96
4	H15-O1-C2-C3 73°; O1-C2-C3-C4 62°; C2-C3-C4-C5 -100°; N8-C9-O10-C11 0°; C9-O10-C11-F12 -62°	1.16
5	H15-O1-C2-C3 -61°; O1-C2-C3-C4 -66°; C2-C3-C4-C5 7°; N8-C9-O10-C11 0°; C9-O10-C11-F12 62°	1.30

OCCc1ncccc1-c1ccc(F)cc1:

conformer	shape	energy above the lowest (kcal/mol)
1	H17-O1-C2-C3 -60°; O1-C2-C3-C4 70°; C2-C3-C4-N5 -25°; C8-C9-C10-C11 -125°; hydrogen bond O1-H···N5 2.04 Å	0.00
2	H17-O1-C2-C3 -39°; O1-C2-C3-C4 69°; C2-C3-C4-N5 -61°; C8-C9-C10-C11 -55°; hydrogen bond O1-H···N5 2.01 Å	0.65
3	H17-O1-C2-C3 78°; O1-C2-C3-C4 -59°; C2-C3-C4-N5 -62°; C8-C9-C10-C11 125°	1.52
4	H17-O1-C2-C3 -58°; O1-C2-C3-C4 -61°; C2-C3-C4-N5 -79°; C8-C9-C10-C11 68°	2.80
5	H17-O1-C2-C3 -65°; O1-C2-C3-C4 178°; C2-C3-C4-N5 -82°; C8-C9-C10-C11 -91°	3.68